**Geometry, computed (isolated molecules, Å, at the energy minimum)**

20
C5H11O3P
C -0.7860 1.7196 -1.5451
O 0.6747 -0.4739 3.7899
H 0.9004 -0.5503 -2.5326
O -1.1723 -0.3714 2.5760
H -1.1563 2.4402 -0.8179
H -1.5310 1.5988 -2.3296
O -1.7479 -0.3657 -0.0225
C 0.8400 0.3862 0.4258
H -0.7509 -1.1978 -2.6701
H 1.9770 -0.8955 1.7552
C 0.1424 -0.5277 2.7114
C 0.0647 -0.9803 -1.9826
H -1.4585 -0.4343 1.6339
H 1.7612 0.4705 -0.1531
H 0.6988 1.3374 0.9428
P -0.5369 0.1467 -0.7193
H 0.1424 2.0865 -1.9808
H 0.3798 -1.9117 -1.5151
C 0.9458 -0.7688 1.4406
H 0.6127 -1.7084 0.9931
SMILES: CP(C)(=O)CCC(=O)O

21
C5H13O2P
O 2.4612 -0.3850 -0.3994
P -0.3055 0.5688 0.7983
H -1.6914 1.6739 2.3889
H -2.6805 0.7543 1.2326
H 2.3696 -0.9309 -2.3339
C -1.8072 1.3952 1.3430
H 1.8184 0.7162 -2.0330
H 2.1577 0.3615 0.1438
H -1.9449 2.3019 0.7562
O 0.9056 1.4122 0.9731
C 1.8017 -0.3075 -1.6439
H -1.6398 -0.3183 -0.9585
H -1.1260 -1.5854 1.5341
C -0.6386 0.1194 -0.9219
C 0.3668 -0.8194 -1.5965
H -0.6855 1.0684 -1.4637
C -0.2413 -0.9758 1.7151
H 0.6509 -1.5186 1.4078
H 0.3688 -1.7912 -1.0989
H 0.0274 -0.9892 -2.6210
H -0.1674 -0.7505 2.7778
SMILES: CP(C)(=O)CCCO

17
C4H10ClOP
H 0.7086 2.1724 -0.3477
H 2.4547 -1.8853 -0.7447
P -0.6258 0.1924 -0.3321
H -0.9709 2.4980 0.1187
H 0.1611 1.7974 1.2989
H -1.6821 -0.2624 1.7999
Cl 2.9162 0.4017 -0.6748
H 1.0501 -0.8165 1.1303
H -2.8064 0.4264 0.6093
C 0.6876 -0.9849 0.1154
H -2.3275 -1.2714 0.4844
O -0.9460 0.1317 -1.7726
C -1.9851 -0.2737 0.7532
C 1.8314 -1.0077 -0.8803
C -0.1283 1.8201 0.2489
H 1.4558 -0.9708 -1.8989
H 0.2067 -1.9674 0.0920
SMILES: CP(C)(=O)CCCl

19
C4H12NOP
H 0.9174 -2.5704 -0.7705
H -0.8457 -2.4646 -0.9747
H -0.2784 2.1539 0.2194
H -1.6577 0.5505 1.5562
H -0.8859 0.3411 -1.4983
C -0.0249 -2.3679 -0.2649
H 2.0384 2.8860 0.0382
H -0.1538 -3.0913 0.5384
C 0.0777 0.4006 -0.9870
H 0.8502 0.0476 -1.6729
H -2.3856 -0.6565 0.4733
O 1.1535 -0.5004 1.3902
N 1.8119 1.9404 -0.2371
H 0.2060 2.4931 -1.4348
C -1.5834 -0.4707 1.1862
H -1.6820 -1.1513 2.0301
H 2.0026 1.3340 0.5541
P 0.0391 -0.7127 0.4390
C 0.4008 1.8388 -0.5848
SMILES: CP(C)(=O)CCN

27
C10H15OP
C -1.3032 -0.5377 -0.5673
H 2.8047 -0.3945 2.5658
C -1.1261 0.3207 -3.2268
H 2.2394 1.8611 0.1430
H 2.4356 0.1133 -0.1163
C 2.1423 0.4289 2.8322
H 2.7194 1.3504 2.8904
H -1.0554 0.6534 -4.2528
C -0.7501 -0.9749 -2.8848
H -0.5503 -2.4090 -1.3029
C -1.5978 1.1824 -2.2426
C 0.0713 -1.0136 1.5056
H 1.6957 0.2344 3.8056
H 1.0089 0.9576 -0.7577
C 1.7145 0.9092 0.0689
H -0.3902 -1.6537 -3.6454
H -1.9526 -0.3045 1.4507
C -1.3264 -0.9815 0.8711
H -1.8929 2.1897 -2.5014
H -1.7614 -1.9799 0.9405
C -1.6850 0.7559 -0.9206
H -2.0164 1.4365 -0.1477
H 0.7373 -1.6849 0.9576
C -0.8416 -1.3985 -1.5641
O -0.1460 1.6938 1.9552
P 0.8289 0.6352 1.6150
H -0.0029 -1.3899 2.5288
SMILES: CP(C)(=O)CCc1ccccc1

14
C3H8FOP
H -1.6572 1.1060 1.2846
H 0.8718 0.0772 2.2049
H -1.9007 -0.4051 0.3751
C 0.3765 -0.4517 -1.5365
H -2.0177 1.1694 -0.4464
H 1.4257 -0.5930 -1.7956
C -1.5020 0.6069 0.3295
O 0.8757 1.9059 -0.2542
H -0.1326 0.0424 -2.3636
F -0.2078 -1.6974 -1.3271
C 1.0014 -0.4210 1.2455
H 0.5453 -1.4090 1.2806
P 0.2549 0.5857 -0.0405
H 2.0665 -0.5164 1.0436
SMILES: CP(C)(=O)CF